Reaction thermochemistry, computed (gas phase, 298.15 K, from a machine-learned potential, ±0.04 eV):

reaction: heat of reaction (eV)
NCc1cccc(C(=O)CC(N)=O)c1 + C -> CC(=O)c1cccc(CN)c1 + CC(N)=O: 0.124
NCc1cccc(C(=O)CC(N)=O)c1 + ClCl -> NC(=O)CC(=O)c1cccc(C(N)Cl)c1 + Cl: -1.458
NCc1cccc(C(=O)CC(N)=O)c1 + CN -> CN=C(CC(N)=O)c1cccc(CN)c1 + O: 0.002
NCc1cccc(C(=O)CC(N)=O)c1 + ClCl -> NCc1cc(C(=O)CC(N)=O)ccc1Cl + Cl: -1.289
NCc1cccc(C(=O)CC(N)=O)c1 + [H][H] -> NCc1cccc(C(O)CC(N)=O)c1: -0.625
NCc1cccc(C(=O)CC(N)=O)c1 + O -> N + NCc1cccc(C(=O)CC(=O)O)c1: 0.119
NCc1cccc(C(=O)CC(N)=O)c1 + O -> NCc1cccc(C(O)(O)CC(N)=O)c1: -0.258
NCc1cccc(C(=O)CC(N)=O)c1 + O[N+](=O)[O-] -> NCc1cccc(C(=O)CC(N)=O)c1[N+](=O)[O-] + O: -1.021